Calculated electron affinities of radicals (gas phase, 298.15 K, from a machine-learned potential, ±0.5 kcal/mol):

radical	anion	electron affinity (kcal/mol)
[CH2]S(=O)(=O)CC(=O)CC(N)=O	[CH2-]S(=O)(=O)CC(=O)CC(N)=O	69.1
CS(=O)(=O)[CH]C(=O)CC(N)=O	CS(=O)(=O)[CH-]C(=O)CC(N)=O	83.7
CS(=O)(=O)CC(=O)[CH]C(N)=O	CS(=O)(=O)CC(=O)[CH-]C(N)=O	79.1
CS(=O)(=O)CC(=O)CC([NH])=O	CS(=O)(=O)CC(=O)CC([NH-])=O	84.4
[CH2]S(=O)(=O)CC(=O)CC1CC1	[CH2-]S(=O)(=O)CC(=O)CC1CC1	58.8
CS(=O)(=O)[CH]C(=O)CC1CC1	CS(=O)(=O)[CH-]C(=O)CC1CC1	74.1
CS(=O)(=O)CC(=O)[CH]C1CC1	CS(=O)(=O)CC(=O)[CH-]C1CC1	53.0
[CH2]S(=O)(=O)CC(=O)CC=O	[CH2-]S(=O)(=O)CC(=O)CC=O	64.6
CS(=O)(=O)[CH]C(=O)CC=O	CS(=O)(=O)[CH-]C(=O)CC=O	79.1
CS(=O)(=O)CC(=O)[CH]C=O	CS(=O)(=O)CC(=O)[CH-]C=O	81.2
[CH2]S(=O)(=O)CC(=O)CCN	[CH2-]S(=O)(=O)CC(=O)CCN	57.4
CS(=O)(=O)[CH]C(=O)CCN	CS(=O)(=O)[CH-]C(=O)CCN	74.4
CS(=O)(=O)CC(=O)[CH]CN	CS(=O)(=O)CC(=O)[CH-]CN	58.6
[CH2]S(=O)(=O)CC(=O)CCO	[CH2-]S(=O)(=O)CC(=O)CCO	64.2
CS(=O)(=O)[CH]C(=O)CCO	CS(=O)(=O)[CH-]C(=O)CCO	80.6
CS(=O)(=O)CC(=O)[CH]CO	CS(=O)(=O)CC(=O)[CH-]CO	65.1
CS(=O)(=O)CC(=O)CC[O]	CS(=O)(=O)CC(=O)CC[O-]	69.0
[CH2]S(=O)(=O)CC(=O)CCc1ccccc1	[CH2-]S(=O)(=O)CC(=O)CCc1ccccc1	58.5
CS(=O)(=O)[CH]C(=O)CCc1ccccc1	CS(=O)(=O)[CH-]C(=O)CCc1ccccc1	75.8
CS(=O)(=O)CC(=O)[CH]Cc1ccccc1	CS(=O)(=O)CC(=O)[CH-]Cc1ccccc1	60.2